Enthalpies of homolysis (calculated, gas phase, 298.15 K, some bonds left out, machine-learned potential, ±3 kJ/mol):

**CN(C)CON=O**

| bond | radicals formed | enthalpy of homolysis (kJ/mol) |
| --- | --- | --- |
| C-H | [CH2]N(C)CON=O + hydrogen atom, [H] | 393.7 |
| C-N | C[N]C + [CH2]ON=O | 345.9 |
| C-N | methyl radical, [CH3] + C[N]CON=O | 344.1 |
| C-O | [CH2]N(C)C + [O]N=O | 237.4 |
| N-O | CN(C)C[O] + [N]=O | 175.8 |

**N#Cc1cc2c3c(nc(OCCN)c2s1)CCC3OC(F)(F)F**

| bond | radicals formed | enthalpy of homolysis (kJ/mol) |
| --- | --- | --- |
| C-C | [C]#N + NCCOc1nc2c(c3c[c]sc13)C(OC(F)(F)F)CC2 | 565.2 |
| C-F | N#Cc1cc2c3c(nc(OCCN)c2s1)CCC3O[C](F)F + fluorine atom, [F] | 536.8 |
| C-H | N#Cc1[c]c2c3c(nc(OCCN)c2s1)CCC3OC(F)(F)F + hydrogen atom, [H] | 495.4 |
| C-O | N#Cc1cc2c3c(n[c]c2s1)CCC3OC(F)(F)F + NCC[O] | 446.7 |
| C-O | N#Cc1cc2c3c(nc(OCCN)c2s1)CCC3[O] + F[C](F)F | 440.5 |
| N-H | N#Cc1cc2c3c(nc(OCC[NH])c2s1)CCC3OC(F)(F)F + hydrogen atom, [H] | 423.7 |
| C-H | N#Cc1cc2c3c(nc(O[CH]CN)c2s1)CCC3OC(F)(F)F + hydrogen atom, [H] | 415.8 |
| C-H | N#Cc1cc2c3c(nc(OCCN)c2s1)C[CH]C3OC(F)(F)F + hydrogen atom, [H] | 410.4 |
| C-H | N#Cc1cc2c3c(nc(OC[CH]N)c2s1)CCC3OC(F)(F)F + hydrogen atom, [H] | 384.3 |
| C-H | N#Cc1cc2c3c(nc(OCCN)c2s1)CC[C]3OC(F)(F)F + hydrogen atom, [H] | 368.7 |
| C-H | N#Cc1cc2c3c(nc(OCCN)c2s1)[CH]CC3OC(F)(F)F + hydrogen atom, [H] | 367.2 |
| C-N | [CH2]COc1nc2c(c3cc(C#N)sc13)C(OC(F)(F)F)CC2 + amino radical, [NH2] | 366.0 |
| C-O | N#Cc1cc2c3c(nc(OCCN)c2s1)CC[CH]3 + [O]C(F)(F)F | 358.6 |
| C-C | [CH2]Oc1nc2c(c3cc(C#N)sc13)C(OC(F)(F)F)CC2 + [CH2]N | 348.5 |
| C-O | N#Cc1cc2c3c(nc([O])c2s1)CCC3OC(F)(F)F + [CH2]CN | 309.1 |

**OC(C=CCc1ccccc1)Cc1ccccc1**

| bond | radicals formed | enthalpy of homolysis (kJ/mol) |
| --- | --- | --- |
| C-H | OC(C=CCc1ccccc1)Cc1cc[c]cc1 + hydrogen atom, [H] | 472.1 |
| C-H | OC(C=CCc1cc[c]cc1)Cc1ccccc1 + hydrogen atom, [H] | 471.7 |
| C-H | OC(C=CCc1ccccc1)Cc1[c]cccc1 + hydrogen atom, [H] | 471.5 |
| C-H | OC(C=CCc1ccccc1)Cc1c[c]ccc1 + hydrogen atom, [H] | 471.1 |
| C-H | OC(C=CCc1c[c]ccc1)Cc1ccccc1 + hydrogen atom, [H] | 470.3 |
| C-H | OC(C=CCc1[c]cccc1)Cc1ccccc1 + hydrogen atom, [H] | 470.0 |
| C-H | OC([C]=CCc1ccccc1)Cc1ccccc1 + hydrogen atom, [H] | 460.1 |
| C-H | OC(C=[C]Cc1ccccc1)Cc1ccccc1 + hydrogen atom, [H] | 455.2 |
| O-H | [O]C(C=CCc1ccccc1)Cc1ccccc1 + hydrogen atom, [H] | 446.0 |
| C-C | [CH2]C(O)C=CCc1ccccc1 + phenyl radical, [c]1ccccc1 | 443.8 |
| C-C | O[CH]Cc1ccccc1 + [CH]=CCc1ccccc1 | 418.0 |
| C-H | OC([CH]c1ccccc1)C=CCc1ccccc1 + hydrogen atom, [H] | 386.8 |
| C-C | [CH]=CC(O)Cc1ccccc1 + benzyl radical, [CH2]c1ccccc1 | 380.8 |
| C-C | [CH2]C=CC(O)Cc1ccccc1 + phenyl radical, [c]1ccccc1 | 376.7 |
| C-O | hydroxyl radical, [OH] + [CH](C=CCc1ccccc1)Cc1ccccc1 | 352.4 |
| C-H | OC(C=C[CH]c1ccccc1)Cc1ccccc1 + hydrogen atom, [H] | 346.3 |
| C-H | O[C](C=CCc1ccccc1)Cc1ccccc1 + hydrogen atom, [H] | 343.3 |
| C-C | O[CH]C=CCc1ccccc1 + benzyl radical, [CH2]c1ccccc1 | 263.9 |